Bonds broken and formed (computed, gas phase, 298.15 K, bond dissociation enthalpies in kJ/mol, machine-learned potential, ±2 kJ/mol)

CC(=O)OC(=CF)C1CC1 + hydrogen sulfide, S → CC(=O)S + OC(=CF)C1CC1: ΔH 17 kJ/mol
  broken: C-O in CC(=O)OC(=CF)C1CC1 276, S-H in hydrogen sulfide, S 380
  formed: C-S in CC(=O)S 310, O-H in OC(=CF)C1CC1 329

CSc1ccc2nc(S)[nH]c2c1 + ammonia, N → Nc1ccc2nc(S)[nH]c2c1 + methanethiol, CS: ΔH 17 kJ/mol
  broken: C-S in CSc1ccc2nc(S)[nH]c2c1 360, N-H in ammonia, N 449
  formed: C-N in Nc1ccc2nc(S)[nH]c2c1 432, S-H in methanethiol, CS 360

C=CCCO[SiH2]C + water, O → C[SiH2]O + C=CCCO: ΔH 4 kJ/mol
  broken: Si-O in C=CCCO[SiH2]C 484, O-H in water, O 496
  formed: Si-O in C[SiH2]O 532, O-H in C=CCCO 444